**Computed enthalpies of isomers (gas phase, 298.15 K)**

**C10H20N2O (±0.6 kcal/mol)**

{"isomer": "CN(C)[C@@H]1CC(=O)N(C(C)(C)C)C1", "relative_enthalpy_kcal_per_mol": 0.0}
{"isomer": "OC[C@@H]1CN[C@H]2CCCNC[C@@H]2C1", "relative_enthalpy_kcal_per_mol": 15.1}
{"isomer": "CN(C)N1C[C@@H](C(C)(C)C)CC1=O", "relative_enthalpy_kcal_per_mol": 16.1}
{"isomer": "OCCCN1CC[C@@H]2CCN[C@H]2C1", "relative_enthalpy_kcal_per_mol": 17.4}
{"isomer": "CC(C)[C@@H]1CCN(N(C)C)C(=O)C1", "relative_enthalpy_kcal_per_mol": 17.9}

**C5H6FNO2 (±0.19 kcal/mol)**

{"isomer": "CC(=O)CC(=O)/N=C/F", "relative_enthalpy_kcal_per_mol": 0.0}
{"isomer": "CC(=O)CC(=O)/N=C\\F", "relative_enthalpy_kcal_per_mol": 1.8}

**C6H10O3 (±0.19 kcal/mol)**

{"isomer": "CC[C@@H](O)/C=C/C(=O)O", "relative_enthalpy_kcal_per_mol": 0.0}
{"isomer": "CC[C@@H](O)/C=C\\C(=O)O", "relative_enthalpy_kcal_per_mol": 0.5}

**C15H16N4OS (±0.3 kcal/mol)**

{"isomer": "C=C[C@@H]1NCC[C@H](C(=O)c2ncnc3cccc(N)c23)S1", "relative_enthalpy_kcal_per_mol": 0.0}
{"isomer": "C=C[C@@H]1NCC[C@@H](C(=O)c2ncnc3cccc(N)c23)S1", "relative_enthalpy_kcal_per_mol": 0.7}